Calculated conformers (isolated molecules, atoms numbered as in the SMILES, hydrogens last, machine-learned potential, ±0.1 kcal/mol)

C#C[C@@H]1SCC[C@H]1C(=O)c1nn[nH]n1

conformer	shape	ΔE (kcal/mol)
1	C6-C7-C8-O9 94°; C7-C8-C10-N11 -1°	0.00
2	C6-C7-C8-O9 109°; C7-C8-C10-N11 -8°	0.42
3	C6-C7-C8-O9 46°; C7-C8-C10-N11 10°	0.57
4	C6-C7-C8-O9 89°; C7-C8-C10-N11 177°	0.93
5	C6-C7-C8-O9 48°; C7-C8-C10-N11 -173°	1.12

C#C[C@@H]1SCC[C@H]1Oc1cccnc1

conformer	shape	ΔE (kcal/mol)
1	C6-C7-O8-C9 -169°; C7-O8-C9-C10 0°	0.00
2	C6-C7-O8-C9 -171°; C7-O8-C9-C10 -177°	0.12
3	C6-C7-O8-C9 -77°; C7-O8-C9-C10 176°	0.95
4	C6-C7-O8-C9 -76°; C7-O8-C9-C10 -5°	1.07
5	C6-C7-O8-C9 -80°; C7-O8-C9-C10 180°	2.21

C#C[C@@H]1SCC[C@@H]2[C@@H](CC(=O)c3ccc[nH]3)CCC[C@@H]21

conformer	shape	ΔE (kcal/mol)
1	C7-C8-C9-C10 -176°; C8-C9-C10-O11 -107°; C9-C10-C12-C13 3°	0.00
2	C7-C8-C9-C10 -70°; C8-C9-C10-O11 95°; C9-C10-C12-C13 -3°	2.45
3	C7-C8-C9-C10 -162°; C8-C9-C10-O11 12°; C9-C10-C12-C13 2°	2.81
4	C7-C8-C9-C10 -166°; C8-C9-C10-O11 18°; C9-C10-C12-C13 2°	2.87
5	C7-C8-C9-C10 -170°; C8-C9-C10-O11 -101°; C9-C10-C12-C13 3°	2.97

C#C[C@@H]1SCC[C@@H]2[C@H](CC(=O)c3ccc[nH]3)CCC[C@H]21

conformer	shape	ΔE (kcal/mol)
1	C7-C8-C9-C10 92°; C8-C9-C10-O11 -113°; C9-C10-C12-C13 3°; C2 on C3 equatorial; C8 on C7 equatorial; C19 on C20 equatorial; C6 on C7 equatorial; C9 on C8 axial; C3 on C20 equatorial	0.00
2	C7-C8-C9-C10 93°; C8-C9-C10-O11 -111°; C9-C10-C12-C13 3°; C2 on C3 equatorial; C8 on C7 equatorial; C19 on C20 equatorial; C6 on C7 equatorial; C9 on C8 axial; C3 on C20 equatorial	0.01
3	C7-C8-C9-C10 -65°; C8-C9-C10-O11 79°; C9-C10-C12-C13 0°; C2 on C3 equatorial; C8 on C7 equatorial; C19 on C20 equatorial; C6 on C7 equatorial; C9 on C8 axial; C3 on C20 equatorial	1.63
4	C7-C8-C9-C10 88°; C8-C9-C10-O11 31°; C9-C10-C12-C13 -175°; C2 on C3 equatorial; C8 on C7 equatorial; C19 on C20 equatorial; C6 on C7 equatorial; C9 on C8 axial; C3 on C20 equatorial	3.14
5	C7-C8-C9-C10 168°; C8-C9-C10-O11 -15°; C9-C10-C12-C13 -178°; C2 on C3 equatorial; C8 on C7 equatorial; C19 on C20 equatorial; C6 on C7 equatorial; C9 on C8 axial; C3 on C20 equatorial	3.26

C#C[C@@H]1SCCC[C@H]1N

conformer	shape	ΔE (kcal/mol)
1	C7-C8-N9-H19 60°; C2 on C3 equatorial; N9 on C8 equatorial	0.00
2	C7-C8-N9-H19 -168°; C2 on C3 axial; N9 on C8 axial	0.07
3	C7-C8-N9-H19 -61°; C2 on C3 axial; N9 on C8 axial	2.90
4	C7-C8-N9-H19 -65°; C2 on C3 equatorial; N9 on C8 equatorial	3.18
5	C7-C8-N9-H19 65°	5.33

C#C[C@@H]1SCCC[C@@H]2N[C@@]2(C(F)(F)F)[C@@H]1C(F)F

conformer	shape	ΔE (kcal/mol)
1	N9-C10-C11-F12 101°; C10-C15-C16-F17 51°	0.00
2	N9-C10-C11-F12 -147°; C10-C15-C16-F17 153°	4.56
3	N9-C10-C11-F12 -41°; C10-C15-C16-F17 -70°	5.72